Vibrations (calculated, gas phase, harmonic)

CP(C)C[P@@H][S@](C)=O, C4H12OP2S:

Harmonic vibrations (cm^-1): 37, 44, 79, 104, 159, 194, 202, 203, 218, 259, 279, 297, 304, 343, 430, 663, 685, 690, 714, 731, 767, 776, 829, 872, 892, 950, 954, 967, 970, 1087, 1120, 1152, 1317, 1328, 1332, 1432, 1452, 1466, 1468, 1476, 1476, 1480, 2390, 3016, 3022, 3026, 3043, 3088, 3111, 3114, 3126, 3128, 3150, 3155
Zero-point energy: 98.0 kcal/mol
Entropy at 298.15 K (vibrations below 60 cm^-1 counted as 60): 461.7 J/(mol K)
Rotational constants (GHz): 2.771, 0.536, 0.479

O=C(NC1CCCCC1)[C@@]12CCCC[C@@H]1CCC2, C16H27NO:

Harmonic vibrations (cm^-1): 19, 34, 53, 69, 79, 138, 161, 173, 214, 217, 233, 252, 309, 327, 346, 365, 408, 431, 436, 445, 455, 464, 488, 496, 549, 579, 588, 644, 766, 774, 781, 800, 817, 855, 860, 869, 894, 898, 908, 920, 929, 939, 945, 957, 983, 1001, 1014, 1037, 1051, 1067, 1072, 1076, 1093, 1095, 1105, 1127, 1128, 1145, 1147, 1178, 1186, 1209, 1220, 1229, 1242, 1248, 1270, 1280, 1291, 1294, 1295, 1301, 1319, 1334, 1340, 1344, 1349, 1350, 1361, 1372, 1373, 1384, 1386, 1386, 1388, 1392, 1402, 1411, 1485, 1487, 1491, 1492, 1493, 1495, 1495, 1498, 1507, 1510, 1512, 1518, 1538, 1720, 3000, 3008, 3010, 3014, 3017, 3024, 3025, 3027, 3031, 3035, 3042, 3051, 3058, 3061, 3062, 3075, 3076, 3077, 3078, 3079, 3083, 3088, 3095, 3096, 3101, 3105, 3632
Zero-point energy: 259.4 kcal/mol
Entropy at 298.15 K (vibrations below 60 cm^-1 counted as 60): 545.2 J/(mol K)
Rotational constants (GHz): 0.857, 0.234, 0.206

O=C(NC1CCCCC1)[C@@]12CCCC[C@H]1CCC2, C16H27NO:

Harmonic vibrations (cm^-1): 19, 31, 57, 70, 100, 135, 154, 184, 196, 227, 232, 261, 270, 314, 344, 359, 406, 416, 424, 437, 449, 456, 475, 509, 582, 599, 609, 634, 754, 766, 800, 808, 811, 840, 859, 865, 874, 879, 908, 918, 924, 932, 944, 962, 979, 999, 1024, 1042, 1051, 1070, 1072, 1093, 1094, 1098, 1119, 1127, 1135, 1142, 1152, 1178, 1187, 1207, 1222, 1224, 1246, 1254, 1264, 1285, 1290, 1293, 1298, 1306, 1320, 1327, 1336, 1342, 1347, 1356, 1363, 1373, 1377, 1379, 1385, 1386, 1388, 1391, 1398, 1413, 1484, 1486, 1488, 1491, 1492, 1493, 1494, 1498, 1506, 1511, 1513, 1516, 1538, 1716, 2988, 2998, 3009, 3017, 3025, 3027, 3028, 3032, 3035, 3037, 3040, 3056, 3056, 3063, 3072, 3074, 3077, 3079, 3083, 3084, 3084, 3091, 3091, 3104, 3111, 3125, 3634
Zero-point energy: 259.4 kcal/mol
Entropy at 298.15 K (vibrations below 60 cm^-1 counted as 60): 544.9 J/(mol K)
Rotational constants (GHz): 0.807, 0.243, 0.218

CO/C(CC(=O)O)=N\CC(F)(F)F, C6H8F3NO3:

Harmonic vibrations (cm^-1): 18, 33, 60, 69, 75, 110, 186, 197, 212, 234, 299, 342, 361, 441, 484, 519, 541, 562, 628, 646, 673, 709, 863, 886, 897, 910, 960, 965, 1116, 1125, 1170, 1178, 1183, 1206, 1252, 1256, 1301, 1307, 1324, 1394, 1442, 1444, 1472, 1491, 1509, 1515, 1516, 1745, 1828, 3057, 3059, 3069, 3108, 3112, 3141, 3177, 3277
Zero-point energy: 95.3 kcal/mol
Entropy at 298.15 K (vibrations below 60 cm^-1 counted as 60): 487.8 J/(mol K)
Rotational constants (GHz): 1.081, 0.456, 0.342

FCCO/C=C\C(F)F, C5H7F3O:

Harmonic vibrations (cm^-1): 27, 32, 76, 107, 143, 266, 313, 350, 444, 498, 562, 568, 700, 760, 866, 932, 950, 987, 1076, 1102, 1115, 1142, 1158, 1190, 1256, 1285, 1339, 1375, 1383, 1405, 1437, 1471, 1500, 1505, 1730, 3046, 3064, 3119, 3129, 3135, 3186, 3227
Zero-point energy: 75.7 kcal/mol
Entropy at 298.15 K (vibrations below 60 cm^-1 counted as 60): 408.9 J/(mol K)
Rotational constants (GHz): 3.599, 0.656, 0.618

C=CO[C@@H](/C=C/Oc1ccccc1)C(N)=O, C12H13NO3:

Harmonic vibrations (cm^-1): 23, 41, 44, 51, 85, 96, 160, 174, 218, 225, 266, 270, 291, 327, 371, 421, 437, 475, 511, 536, 581, 592, 622, 634, 663, 705, 711, 757, 769, 836, 844, 850, 856, 912, 935, 937, 966, 983, 984, 1000, 1013, 1017, 1045, 1096, 1100, 1122, 1164, 1174, 1191, 1233, 1264, 1286, 1312, 1328, 1343, 1354, 1359, 1365, 1402, 1444, 1492, 1530, 1610, 1640, 1648, 1681, 1736, 1773, 3036, 3178, 3183, 3186, 3192, 3200, 3207, 3208, 3209, 3214, 3274, 3612, 3754
Zero-point energy: 144.9 kcal/mol
Entropy at 298.15 K (vibrations below 60 cm^-1 counted as 60): 524.1 J/(mol K)
Rotational constants (GHz): 1.094, 0.246, 0.215